**Computed enthalpies of isomers (isolated molecules, 298.15 K, from a machine-learned potential, ±1 kJ/mol)**

**C14H25NS**

| isomer | enthalpy above the lowest of these (kJ/mol) |
| --- | --- |
| C1CC[C@H]2CCSC[C@@H]3CNCC[C@@]23CC1 | 0.0 |
| C1CC[C@H]2CCSC[C@@H]3CNCC[C@]23CC1 | 1.0 |
| C1CC[C@H]2CCSC[C@H]3CNCC[C@]23CC1 | 12.8 |
| C1CC[C@H]2CCSC[C@H]3CNCC[C@@]23CC1 | 23.1 |

**C4H8N2OS**

| isomer | enthalpy above the lowest of these (kJ/mol) |
| --- | --- |
| NC[C@H]1NC(=O)[C@@H]1S | 0.0 |
| NC[C@H]1NC(=O)[C@H]1S | 0.5 |

**C7H11F2NO2**

| isomer | enthalpy above the lowest of these (kJ/mol) |
| --- | --- |
| O=C(O)[C@H]1CCCN[C@@H]1C(F)F | 0.0 |
| O=C(O)[C@H]1CCCN[C@H]1C(F)F | 8.6 |

**C12H15NO2**

| isomer | enthalpy above the lowest of these (kJ/mol) |
| --- | --- |
| CC(C)[C@H]1C[C@@H]1c1ccc([N+](=O)[O-])cc1 | 0.0 |
| CC(C)[C@H]1C[C@H]1c1ccc([N+](=O)[O-])cc1 | 5.9 |